**Calculated bonds broken and formed (isolated molecules, 298.15 K, bond dissociation enthalpies in kJ/mol, ±2 kJ/mol)**

CCNC(=O)CC1CC1 + hydrogen peroxide (OO) -> carboxymethylcyclopropane (O=C(O)CC1CC1) + CCNO
Broken: C-N in CCNC(=O)CC1CC1 405.7, O-O in hydrogen peroxide (OO) 209.5
Formed: C-O in carboxymethylcyclopropane (O=C(O)CC1CC1) 457.0, N-O in CCNO 264.0
ΔH = 615.2 - 721.0 = -105.8 kJ/mol

CCNC(=O)CCO + bromine (BrBr) -> CCNBr + O=C(Br)CCO
Broken: N-C in CCNC(=O)CCO 411.5, Br-Br in bromine (BrBr) 192.5
Formed: N-Br in CCNBr 208.3, C-Br in O=C(Br)CCO 291.2
ΔH = 604.0 - 499.5 = 104.5 kJ/mol

CCNC(=O)CCc1ccccc1 + chlorine (ClCl) -> CCNC(=O)CCl + chloromethylbenzene (ClCc1ccccc1)
Broken: C-C in CCNC(=O)CCc1ccccc1 317.3, Cl-Cl in chlorine (ClCl) 242.0
Formed: C-Cl in CCNC(=O)CCl 337.1, C-Cl in chloromethylbenzene (ClCc1ccccc1) 299.6
ΔH = 559.3 - 636.7 = -77.4 kJ/mol

CCNC(=O)CO + hydrogen chloride (Cl) -> CCNC(=O)CCl + water (O)
Broken: C-O in CCNC(=O)CO 385.5, Cl-H in hydrogen chloride (Cl) 431.1
Formed: C-Cl in CCNC(=O)CCl 337.1, O-H in water (O) 496.4
ΔH = 816.6 - 833.5 = -16.9 kJ/mol